# Reaction energies (computed, isolated molecules, 298.15 K, from a machine-learned potential, ±0.8 kcal/mol)

reaction,type,ΔH (kcal/mol)
O=S(=O)(CO)NCCl + ClCl = O=S(=O)(NCCl)C(O)Cl + Cl,chlorination of a saturated carbon,-27.5
O=S(=O)(CO)NCCl = O=CS(=O)(=O)NCCl + [H][H],loss of hydrogen from the alcohol,28.1
N#Cc1ccc(CSC(=O)C[N+](=O)[O-])cc1 + ClCl = N#Cc1ccc(CSC(=O)C[N+](=O)[O-])c(Cl)c1 + Cl,chlorination of the aromatic ring,-29.0
N#Cc1ccc(CSC(=O)C[N+](=O)[O-])cc1 + ClCl = N#Cc1ccc(CSC(=O)C(Cl)[N+](=O)[O-])cc1 + Cl,chlorination of a saturated carbon,-21.0